Conformers, computed (isolated molecules, atoms numbered as in the SMILES, hydrogens last, from a machine-learned potential, ±0.1 kcal/mol):

**CC[C@@H](CCc1ccccc1)C(=O)[C@@H]1C[C@@H](C)CCS[C@@H]1C=O**

conformer: shape | relative energy (kcal/mol)
1: C1-C2-C3-C4 178°; C2-C3-C4-C5 178°; C3-C4-C5-C6 55°; C4-C5-C6-C7 39°; C2-C3-C12-O13 -54° | 0.00
2: C1-C2-C3-C4 -57°; C2-C3-C4-C5 -83°; C3-C4-C5-C6 63°; C4-C5-C6-C7 65°; C2-C3-C12-O13 -91° | 1.67
3: C1-C2-C3-C4 -51°; C2-C3-C4-C5 -68°; C3-C4-C5-C6 -67°; C4-C5-C6-C7 101°; C2-C3-C12-O13 -3° | 2.64
4: C1-C2-C3-C4 -50°; C2-C3-C4-C5 -59°; C3-C4-C5-C6 -177°; C4-C5-C6-C7 92°; C2-C3-C12-O13 -5° | 3.31
5: C1-C2-C3-C4 167°; C2-C3-C4-C5 71°; C3-C4-C5-C6 -66°; C4-C5-C6-C7 116°; C2-C3-C12-O13 -27° | 4.48

**CC[C@@H](CCc1ccccc1)C(=O)[C@@H]1C[C@H](C)CCS[C@@H]1C=O**

1: C1-C2-C3-C4 163°; C2-C3-C4-C5 65°; C3-C4-C5-C6 84°; C4-C5-C6-C7 -108°; C2-C3-C12-O13 -14° | 0.00
2: C1-C2-C3-C4 55°; C2-C3-C4-C5 59°; C3-C4-C5-C6 80°; C4-C5-C6-C7 77°; C2-C3-C12-O13 -5° | 0.40
3: C1-C2-C3-C4 -62°; C2-C3-C4-C5 -162°; C3-C4-C5-C6 63°; C4-C5-C6-C7 67°; C2-C3-C12-O13 -119° | 1.73
4: C1-C2-C3-C4 175°; C2-C3-C4-C5 -73°; C3-C4-C5-C6 -174°; C4-C5-C6-C7 -101°; C2-C3-C12-O13 -39° | 2.35
5: C1-C2-C3-C4 106°; C2-C3-C4-C5 -64°; C3-C4-C5-C6 -61°; C4-C5-C6-C7 147°; C2-C3-C12-O13 148° | 3.44